# Reaction enthalpies from bond strengths (computed, gas phase, 298.15 K, bond dissociation enthalpies in kcal/mol, machine-learned potential, ±0.5 kcal/mol)

C=CC(O)S(C)(=O)=O + S -> CS(=O)(=O)C(O)S + C=C: ΔH 8.6 kcal/mol
  broken: C-C in C=CC(O)S(C)(=O)=O 96.6, S-H in S 90.9
  formed: C-S in CS(=O)(=O)C(O)S 68.4, C-H in C=C 110.5